**Conformers, calculated (gas phase, atoms numbered as in the SMILES, hydrogens last, machine-learned potential, ±0.004 eV)**

**COC/C=C(\C(C)C)C1CC1**

conformer,shape,relative energy (eV)
1,C1-O2-C3-C4 70°; O2-C3-C4-C5 -120°; C4-C5-C6-C7 -125°; C4-C5-C9-C10 15°,0.000
2,C1-O2-C3-C4 -70°; O2-C3-C4-C5 129°; C4-C5-C6-C7 -101°; C4-C5-C9-C10 96°,0.005
3,C1-O2-C3-C4 180°; O2-C3-C4-C5 -69°; C4-C5-C6-C7 -134°; C4-C5-C9-C10 -22°,0.007
4,C1-O2-C3-C4 176°; O2-C3-C4-C5 132°; C4-C5-C6-C7 -129°; C4-C5-C9-C10 18°,0.011
5,C1-O2-C3-C4 -177°; O2-C3-C4-C5 -97°; C4-C5-C6-C7 -98°; C4-C5-C9-C10 96°,0.021

**COC/C=C(/C(F)F)C1CC1**

conformer,shape,relative energy (eV)
1,C1-O2-C3-C4 178°; O2-C3-C4-C5 149°; C4-C5-C6-F7 128°; C4-C5-C9-C10 114°,0.000
2,C1-O2-C3-C4 -176°; O2-C3-C4-C5 -125°; C4-C5-C6-F7 127°; C4-C5-C9-C10 122°,0.006
3,C1-O2-C3-C4 74°; O2-C3-C4-C5 -138°; C4-C5-C6-F7 116°; C4-C5-C9-C10 -116°,0.010
4,C1-O2-C3-C4 72°; O2-C3-C4-C5 -136°; C4-C5-C6-F7 129°; C4-C5-C9-C10 132°,0.011
5,C1-O2-C3-C4 72°; O2-C3-C4-C5 -137°; C4-C5-C6-F7 -1°; C4-C5-C9-C10 55°,0.032

**COC/C=C(\C(F)F)C1CC1**

conformer,shape,relative energy (eV)
1,C1-O2-C3-C4 -70°; O2-C3-C4-C5 -38°; C4-C5-C6-F7 -139°; C4-C5-C9-C10 -96°,0.000
2,C1-O2-C3-C4 -66°; O2-C3-C4-C5 -47°; C4-C5-C6-F7 -132°; C4-C5-C9-C10 21°,0.011
3,C1-O2-C3-C4 180°; O2-C3-C4-C5 -6°; C4-C5-C6-F7 -125°; C4-C5-C9-C10 -96°,0.013
4,C1-O2-C3-C4 -177°; O2-C3-C4-C5 -72°; C4-C5-C6-F7 -112°; C4-C5-C9-C10 24°,0.019
5,C1-O2-C3-C4 72°; O2-C3-C4-C5 -132°; C4-C5-C6-F7 60°; C4-C5-C9-C10 25°,0.039